# Enthalpies of homolysis of C=CCC=CC(=O)Cc1ccccc1 (computed, isolated molecules, 298.15 K, from a machine-learned potential, ±2 kJ/mol)

| bond | radicals formed | enthalpy of homolysis (kJ/mol) |
| --- | --- | --- |
| C-C | vinyl radical ([CH]=C) + [CH2]C=CC(=O)Cc1ccccc1 | 350 |
| C-C | allyl radical ([CH2]C=C) + [CH]=CC(=O)Cc1ccccc1 | 368 |
| C-C | [CH]=CCC=C + O=[C]Cc1ccccc1 | 411 |
| C-C | C=CCC=C[C]=O + benzyl radical ([CH2]c1ccccc1) | 300 |
| C-C | [CH2]C(=O)C=CCC=C + phenyl radical ([c]1ccccc1) | 411 |
| C-H | [CH]=CCC=CC(=O)Cc1ccccc1 + hydrogen atom ([H]) | 466 |
| C-H | C=[C]CC=CC(=O)Cc1ccccc1 + hydrogen atom ([H]) | 452 |
| C-H | C=C[CH]C=CC(=O)Cc1ccccc1 + hydrogen atom ([H]) | 311 |
| C-H | C=CC[C]=CC(=O)Cc1ccccc1 + hydrogen atom ([H]) | 449 |
| C-H | C=CCC=[C]C(=O)Cc1ccccc1 + hydrogen atom ([H]) | 456 |
| C-H | C=CCC=CC(=O)[CH]c1ccccc1 + hydrogen atom ([H]) | 352 |
| C-H | C=CCC=CC(=O)Cc1[c]cccc1 + hydrogen atom ([H]) | 471 |
| C-H | C=CCC=CC(=O)Cc1c[c]ccc1 + hydrogen atom ([H]) | 471 |
| C-H | C=CCC=CC(=O)Cc1cc[c]cc1 + hydrogen atom ([H]) | 473 |